**Isomers of C7H11BN2O6S, computed (gas phase, 298.15 K, ±1.1 kJ/mol)**

| isomer | enthalpy above the lowest of these (kJ/mol) |
| --- | --- |
| CCc1onnc1S(=O)(=O)[C@@H]1C[C@@H](B(O)O)O1 | 0.0 |
| CCc1onnc1S(=O)(=O)[C@@H]1C[C@H](B(O)O)O1 | 0.6 |